# Calculated conformers (isolated molecules, atoms numbered as in the SMILES, hydrogens last, ±0.1 kcal/mol)

## COC(=O)[C@@H](N)NC(C)=O

conformer: shape, energy above the lowest (kcal/mol)
1: C1-O2-C3-O4 -5°; O2-C3-C5-N6 -166°; C3-C5-N6-H15 -54°; C3-C5-N7-C8 -55°; C5-N7-C8-C9 -175°, 0.00
2: C1-O2-C3-O4 0°; O2-C3-C5-N6 63°; C3-C5-N6-H15 -171°; C3-C5-N7-C8 83°; C5-N7-C8-C9 -168°, 0.10
3: C1-O2-C3-O4 -5°; O2-C3-C5-N6 108°; C3-C5-N6-H15 40°; C3-C5-N7-C8 52°; C5-N7-C8-C9 177°, 0.25
4: C1-O2-C3-O4 6°; O2-C3-C5-N6 -78°; C3-C5-N6-H15 -72°; C3-C5-N7-C8 51°; C5-N7-C8-C9 175°, 0.88
5: C1-O2-C3-O4 1°; O2-C3-C5-N6 76°; C3-C5-N6-H15 60°; C3-C5-N7-C8 166°; C5-N7-C8-C9 -9°, 1.85

## COC(=O)[C@@H](N)OC(C)=O

1: C1-O2-C3-O4 -2°; O2-C3-C5-N6 98°; C3-C5-N6-H15 -178°; C3-C5-O7-C8 61°; C5-O7-C8-C9 -178°, 0.00
2: C1-O2-C3-O4 3°; O2-C3-C5-N6 14°; C3-C5-N6-H15 -178°; C3-C5-O7-C8 -58°; C5-O7-C8-C9 178°, 1.09
3: C1-O2-C3-O4 -4°; O2-C3-C5-N6 -170°; C3-C5-N6-H15 179°; C3-C5-O7-C8 -54°; C5-O7-C8-C9 -178°, 1.17
4: C1-O2-C3-O4 -4°; O2-C3-C5-N6 -161°; C3-C5-N6-H15 32°; C3-C5-O7-C8 -59°; C5-O7-C8-C9 -177°, 1.29
5: C1-O2-C3-O4 -2°; O2-C3-C5-N6 90°; C3-C5-N6-H15 -74°; C3-C5-O7-C8 62°; C5-O7-C8-C9 -176°, 2.20